# Computed bond lengths and angles of CC(C)(C)[C@@]12OCC[C@H]1OC[C@H]2S(C)(=O)=O (gas phase, atoms numbered as in the SMILES, hydrogens last)

bond,length (Å)
C1-C2,1.533
C2-C3,1.536
C2-C4,1.535
C2-C5,1.567
C5-O6,1.423
O6-C7,1.458
C7-C8,1.553
C8-C9,1.504
C9-O10,1.403
O10-C11,1.447
C11-C12,1.571
C12-S13,1.788
S13-C14,1.766
S13=O15,1.434
S13=O16,1.437
C9-C5,1.531
C12-C5,1.553

angle,value (degrees)
C1-C2-C3,108.9
C1-C2-C4,106.2
C1-C2-C5,114.4
C3-C2-C4,106.0
C3-C2-C5,107.8
C4-C2-C5,113.2
C2-C5-O6,110.0
C2-C5-C9,120.5
C2-C5-C12,116.4
O6-C5-C9,100.1
O6-C5-C12,116.0
C9-C5-C12,92.2
C5-O6-C7,108.2
O6-C7-C8,109.1